Computed tautomeric equilibria (isolated molecules, 298.15 K, from a machine-learned potential, ±0.03 eV)

tautomer A: tautomer B; ΔH (A to B) (eV); ΔG (A to B) (eV); B at equilibrium (%)
CC(=O)c1cccc(OP(=O)(O)O)c1: C=C(O)c1cccc(OP(=O)(O)O)c1; 0.524; 0.535; <1